Calculated enthalpies of isomers (isolated molecules, 298.15 K):

C3H5FO2S (±1.4 kJ/mol)

isomer: relative enthalpy (kJ/mol)
O=C(O)C[C@H](F)S: 0.0
O=C(O)CSCF: 21.1
O=C(CS)OCF: 40.4
O=C(CF)OCS: 61.5
F[C@]1(S)COCO1: 111.8
CS(=O)(=O)/C=C/F: 158.6
C[S@](=O)C(=O)CF: 175.9
C[S@](=O)[C@H]1O[C@@H]1F: 247.5

C9H10O3S2 (±1 kJ/mol)

C[S@](=O)C(=O)/C=C\[C@@H](O)c1cccs1: 0.0
C[S@](=O)C(=O)/C=C\[C@H](O)c1cccs1: 1.6
C[S@](=O)C(=O)/C=C/[C@H](O)c1cccs1: 3.9
C[S@](=O)C(=O)/C=C/[C@@H](O)c1cccs1: 4.3

C10H20OSi (±0.9 kJ/mol)

C[Si](C)(C)/C(=C/CCO)C1CC1: 0.0
C[Si](C)(C)/C(=C\CCO)C1CC1: 0.6

C11H19F3N4O (±1.2 kJ/mol)

FC(F)(F)O[C@H]1CC[C@@H](CN2CN[C@H]3NCN[C@H]32)C1: 0.0
FC(F)(F)O[C@H]1CC[C@H](CN2CN[C@@H]3NCN[C@@H]32)C1: 7.4
FC(F)(F)O[C@H]1CC[C@H](CN2CN[C@@H]3NCN[C@H]32)C1: 91.1
FC(F)(F)O[C@H]1CC[C@H](CN2CN[C@H]3NCN[C@@H]32)C1: 93.0

C9H17NO (±0.9 kJ/mol)

CC(C)/C=C/N(C)C[C@H]1CO1: 0.0
CC(C)/C=C\N(C)C[C@H]1CO1: 15.9

C5H9BO3 (±0.8 kJ/mol)

CCC(=O)/C=C\B(O)O: 0.0
CCC(=O)/C=C/B(O)O: 8.7

C10H15N7O5 (±1.3 kJ/mol)

CC[C@H](c1nnc(Cn2nnc(OC)n2)o1)[C@@H](CO)[N+](=O)[O-]: 0.0
CC[C@H](c1nnc(Cn2nnc(OC)n2)o1)[C@H](CO)[N+](=O)[O-]: 9.1

C6H4O2S (±1.7 kJ/mol)

O=Cc1ccc(C=O)s1: 0.0
O=CC(=O)c1cccs1: 12.0
O=C1C=CC(=O)C(S)=C1: 14.6